**Reaction thermochemistry (computed, isolated molecules, 298.15 K, ±0.04 eV)**

reaction                                                                                                   reaction enthalpy (eV)  Gibbs energy of reaction (eV)
COc1ccc2cccc(OC(C)=O)c2c1 + methane, C -> ethane, CC + COc1ccc2cccc(OC=O)c2c1                              0.446                   0.437
CC(=O)Nc1ccc2cc(C(=O)O)oc2c1 + chlorine, ClCl -> CC(=O)Nc1cc(Cl)c2cc(C(=O)O)oc2c1 + hydrogen chloride, Cl  -1.250                  -1.229
CC(=O)CSCN(C)C + water, O -> CN(C)CSCC(C)(O)O                                                              -0.409                  0.144
COP(=O)(OC)OCCc1ccccc1 + methane, C -> ethylbenzene, CCc1ccccc1 + trimethyl phosphate, COP(=O)(OC)OC       0.323                   0.155
ethynylcyclopentane, C#CC1CCCC1 + chlorine, ClCl -> C#CC1CCC(Cl)C1 + hydrogen chloride, Cl                 -1.381                  -1.342
C1CC2OCNC2N1 + chlorine, ClCl -> ClC1NC2NCCC2O1 + hydrogen chloride, Cl                                    -1.575                  -1.550
Cc1cc(N(C)CO)cc2c1CCCC2 + nitric acid, O[N+](=O)[O-] -> Cc1cc(N(C)CO)c([N+](=O)[O-])c2c1CCCC2 + water, O   -1.182                  -1.120
O=C(O)c1ccc2cc(C(=O)O)oc2c1 + methylamine, CN -> CNC(=O)c1ccc2cc(C(=O)O)oc2c1 + water, O                   -0.243                  -0.217